**Calculated conformers (gas phase, atoms numbered as in the SMILES, hydrogens last, machine-learned potential, ±0.1 kcal/mol)**

O=S(=O)(OC[SiH3])c1ccccc1:

conformer: shape | relative energy (kcal/mol)
1: O1-S2-O4-C5 -43°; S2-O4-C5-Si6 178°; O1-S2-C7-C8 -170° | 0.00
2: O1-S2-O4-C5 -67°; S2-O4-C5-Si6 179°; O1-S2-C7-C8 158° | 0.97
3: O1-S2-O4-C5 67°; S2-O4-C5-Si6 65°; O1-S2-C7-C8 21° | 1.79
4: O1-S2-O4-C5 -67°; S2-O4-C5-Si6 -111°; O1-S2-C7-C8 159° | 2.55

C#CCNC(=O)[C@@H](CC)CF:

1: C2-C3-N4-C5 175°; C3-N4-C5-O6 -6°; N4-C5-C7-C8 127°; C5-C7-C8-C9 -63°; C5-C7-C10-F11 64° | 0.00
2: C2-C3-N4-C5 92°; C3-N4-C5-O6 11°; N4-C5-C7-C8 110°; C5-C7-C8-C9 -63°; C5-C7-C10-F11 176° | 0.81
3: C2-C3-N4-C5 -169°; C3-N4-C5-O6 3°; N4-C5-C7-C8 -67°; C5-C7-C8-C9 -55°; C5-C7-C10-F11 -70° | 0.82
4: C2-C3-N4-C5 -155°; C3-N4-C5-O6 -2°; N4-C5-C7-C8 -86°; C5-C7-C8-C9 -171°; C5-C7-C10-F11 -72° | 1.19
5: C2-C3-N4-C5 120°; C3-N4-C5-O6 4°; N4-C5-C7-C8 -88°; C5-C7-C8-C9 -172°; C5-C7-C10-F11 -72° | 1.25